Bonds broken and formed (computed, gas phase, 298.15 K, bond dissociation enthalpies in kJ/mol, machine-learned potential, ±2 kJ/mol):

O=[N+]([O-])c1cccc(CCBr)c1 + F → O=[N+]([O-])c1cccc(CF)c1 + CBr; broken C-C in O=[N+]([O-])c1cccc(CCBr)c1 326, F-H in F 570; formed C-F in O=[N+]([O-])c1cccc(CF)c1 414, C-H in CBr 421; ΔH 896 - 835 = 61 kJ/mol

O=[N+]([O-])c1cccc(CCF)c1 + O → O=[N+]([O-])c1cccc(CO)c1 + CF; broken C-C in O=[N+]([O-])c1cccc(CCF)c1 335, O-H in O 496; formed C-O in O=[N+]([O-])c1cccc(CO)c1 341, C-H in CF 423; ΔH 831 - 764 = 67 kJ/mol

O=[N+]([O-])c1cccc(CCc2ccccc2)c1 + ClCl → Cl + O=[N+]([O-])c1cccc(CC(Cl)c2ccccc2)c1; broken H-C in O=[N+]([O-])c1cccc(CCc2ccccc2)c1 376, Cl-Cl in ClCl 242; formed H-Cl in Cl 431, C-Cl in O=[N+]([O-])c1cccc(CC(Cl)c2ccccc2)c1 311; ΔH 618 - 742 = -124 kJ/mol

OCc1cccc(CCBr)c1 + Cl → OCc1cccc(CCl)c1 + CBr; broken C-C in OCc1cccc(CCBr)c1 326, Cl-H in Cl 431; formed C-Cl in OCc1cccc(CCl)c1 300, C-H in CBr 421; ΔH 757 - 721 = 36 kJ/mol